**Calculated conformers (gas phase, atoms numbered as in the SMILES, hydrogens last, ±0.4 kJ/mol)**

**COC(=O)C/C(O)=C/C(C)(C)C**

conformer: shape | energy above the lowest (kJ/mol)
1: C1-O2-C3-O4 1°; O2-C3-C5-C6 -138°; C3-C5-C6-O7 -51°; C5-C6-O7-H18 26°; C6-C8-C9-C10 -60°; hydrogen bond O7-H···O4 1.89 Å | 0.0
2: C1-O2-C3-O4 0°; O2-C3-C5-C6 135°; C3-C5-C6-O7 54°; C5-C6-O7-H18 -28°; C6-C8-C9-C10 -4°; hydrogen bond O7-H···O4 1.91 Å | 5.1
3: C1-O2-C3-O4 0°; O2-C3-C5-C6 -132°; C3-C5-C6-O7 -55°; C5-C6-O7-H18 27°; C6-C8-C9-C10 4°; hydrogen bond O7-H···O4 1.92 Å | 5.1
4: C1-O2-C3-O4 -2°; O2-C3-C5-C6 -63°; C3-C5-C6-O7 64°; C5-C6-O7-H18 -22°; C6-C8-C9-C10 130° | 13.5

**COC(=O)C/C(O)=C\C(C)(C)C**

1: C1-O2-C3-O4 0°; O2-C3-C5-C6 -133°; C3-C5-C6-O7 -59°; C5-C6-O7-H18 32°; C6-C8-C9-C10 -180°; hydrogen bond O7-H···O4 1.95 Å | 0.0
2: C1-O2-C3-O4 0°; O2-C3-C5-C6 -139°; C3-C5-C6-O7 -58°; C5-C6-O7-H18 35°; C6-C8-C9-C10 -62°; hydrogen bond O7-H···O4 1.94 Å | 0.1
3: C1-O2-C3-O4 0°; O2-C3-C5-C6 -133°; C3-C5-C6-O7 -58°; C5-C6-O7-H18 32°; C6-C8-C9-C10 -1°; hydrogen bond O7-H···O4 1.93 Å | 3.2

**COC(F)(F)[C@H]1C[C@@](NS(=O)(=O)C2CCSCC2)(S(N)(=O)=O)NN1**

1: C1-O2-C3-F4 -59°; O2-C3-C6-C7 56°; C7-C8-N9-S10 -147°; C8-N9-S10-O11 -140°; N9-S10-C13-C14 -68°; S10 on C13 equatorial | 0.0
2: C1-O2-C3-F4 71°; O2-C3-C6-C7 -171°; C7-C8-N9-S10 -145°; C8-N9-S10-O11 -159°; N9-S10-C13-C14 58°; S10 on C13 equatorial | 1.6
3: C1-O2-C3-F4 -59°; O2-C3-C6-C7 175°; C7-C8-N9-S10 -153°; C8-N9-S10-O11 -137°; N9-S10-C13-C14 -67°; S10 on C13 equatorial | 10.4
4: C1-O2-C3-F4 -61°; O2-C3-C6-C7 175°; C7-C8-N9-S10 -151°; C8-N9-S10-O11 -30°; N9-S10-C13-C14 52°; hydrogen bond N20-H···O11 2.23 Å | 14.8
5: C1-O2-C3-F4 -61°; O2-C3-C6-C7 176°; C7-C8-N9-S10 48°; C8-N9-S10-O11 145°; N9-S10-C13-C14 -55° | 23.5